# Acidities, computed (isolated molecules, 298.15 K, machine-learned potential, ±0.02 eV)

## O=[N+]([O-])Cc1nnc(B(O)O)[nH]1

| ion formed | atom | deprotonation enthalpy (eV) |
| --- | --- | --- |
| O=[N+]([O-])[CH-]c1nnc(B(O)O)[nH]1 | C | 14.100 |
| O=[N+]([O-])Cc1nnc(B(O)O)[n-]1 | N | 14.172 |
| O=[N+]([O-])Cc1nnc(B([O-])O)[nH]1 | O | 14.795 |

## C#Cc1ccccc1-c1ccccc1

| ion formed | atom | deprotonation enthalpy (eV) |
| --- | --- | --- |
| [C-]#Cc1ccccc1-c1ccccc1 | C | 15.971 |

## CC(=O)COC(C)=S

| ion formed | atom | deprotonation enthalpy (eV) |
| --- | --- | --- |
| CC(=O)[CH-]OC(C)=S | C | 15.327 |
| [CH2-]C(=O)COC(C)=S | C | 15.553 |